A relaxed molecule: calculated positions (Å); atoms in the order of the SMILES, hydrogens last

Nc1ccc(CC(=O)NCF)cc1

Positions:
N1 3.349 1.778 1.239
C2 2.359 1.152 0.483
C3 2.383 -0.229 0.279
C4 1.363 -0.855 -0.425
C5 0.292 -0.131 -0.949
C6 -0.829 -0.817 -1.675
C7 -2.066 -1.165 -0.855
O8 -3.038 -1.677 -1.370
N9 -1.994 -0.893 0.486
C10 -3.117 -1.055 1.329
F11 -3.859 0.119 1.402
C12 0.277 1.249 -0.741
C13 1.289 1.885 -0.036
H14 4.231 1.294 1.250
H15 3.470 2.757 1.036
H16 3.204 -0.813 0.675
H17 1.405 -1.927 -0.573
H18 -0.490 -1.756 -2.113
H19 -1.192 -0.206 -2.501
H20 -1.191 -0.392 0.824
H21 -3.760 -1.825 0.916
H22 -2.798 -1.287 2.341
H23 -0.541 1.837 -1.138
H24 1.252 2.956 0.112

Angles: N1–C2–C3 121°, N1–C2–C13 121°, C3–C2–C13 119°, C2–C3–C4 120°, C3–C4–C5 121°, C4–C5–C6 121°, C4–C5–C12 118°, C6–C5–C12 121°, C5–C6–C7 117°, C6–C7–O8 121°, C6–C7–N9 116°, O8–C7–N9 123°, C7–N9–C10 121°, N9–C10–F11 111°, C5–C12–C13 121°, C2–C13–C12 120°